Calculated reaction enthalpies from bond strengths (isolated molecules, 298.15 K, bond dissociation enthalpies in kcal/mol, machine-learned potential, ±0.5 kcal/mol):

C=Cc1cscc1C(=O)O + chlorine, ClCl → vinyl chloride, C=CCl + O=C(O)c1cscc1Cl; broken C-C in C=Cc1cscc1C(=O)O 118.9, Cl-Cl in chlorine, ClCl 57.8; formed C-Cl in vinyl chloride, C=CCl 94.6, C-Cl in O=C(O)c1cscc1Cl 95.9; ΔH 176.7 - 190.5 = -13.8 kcal/mol